Isomers of C11H21N (calculated, gas phase, 298.15 K, ±0.2 kcal/mol)

| isomer | ΔH relative to the lowest isomer listed (kcal/mol) |
| --- | --- |
| CN(C)[C@@H]1C[C@H]1/C=C/C(C)(C)C | 0.0 |
| CN(C)[C@@H]1C[C@@H]1/C=C/C(C)(C)C | 0.0 |
| CN(C)[C@@H]1C[C@H]1/C=C\C(C)(C)C | 3.3 |
| CN(C)[C@@H]1C[C@@H]1/C=C\C(C)(C)C | 3.9 |